## Calculated conformers of N#CCc1ncccc1C1CCC1 (isolated molecules, atoms numbered as in the SMILES, hydrogens last, ±0.1 kcal/mol)

conformer,shape,ΔE (kcal/mol)
1,C2-C3-C4-N5 -123°; C8-C9-C10-C11 -126°,0.00
2,C2-C3-C4-N5 -118°; C8-C9-C10-C11 -39°,0.59
3,C2-C3-C4-N5 90°; C8-C9-C10-C11 -11°,0.89
4,C2-C3-C4-N5 -106°; C8-C9-C10-C11 -95°,1.76